Computed enthalpies of homolysis (gas phase, 298.15 K, ±2 kJ/mol)

CCc1coc(OC(C)=O)n1:

bond  radicals formed                enthalpy of homolysis (kJ/mol)
C-H   CCc1[c]oc(OC(C)=O)n1 + [H]     508.9
C-C   [CH2]C + CC(=O)Oc1n[c]co1      465.4
C-O   CCc1co[c]n1 + CC([O])=O        442.0
C-H   [CH2]Cc1coc(OC(C)=O)n1 + [H]   427.5
C-H   [CH2]C(=O)Oc1nc(CC)co1 + [H]   413.0
C-C   CCc1coc(O[C]=O)n1 + [CH3]      397.4
C-H   C[CH]c1coc(OC(C)=O)n1 + [H]    370.3
C-C   [CH3] + [CH2]c1coc(OC(C)=O)n1  330.2
C-O   CCc1coc([O])n1 + C[C]=O        255.1

CCc1coc(S)n1:

bond  radicals formed          enthalpy of homolysis (kJ/mol)
C-H   CCc1[c]oc(S)n1 + [H]     509.8
C-C   [CH2]C + Sc1n[c]co1      464.0
C-H   [CH2]Cc1coc(S)n1 + [H]   427.4
C-S   CCc1co[c]n1 + [SH]       391.1
C-H   C[CH]c1coc(S)n1 + [H]    368.7
S-H   CCc1coc([S])n1 + [H]     332.0
C-C   [CH3] + [CH2]c1coc(S)n1  329.3